Electron affinities of radicals (calculated, gas phase, 298.15 K, ±0.02 eV)

{"radical": "C=CC1CC[C](C(=O)OC)CC1", "anion": "C=CC1CC[C-](C(=O)OC)CC1", "electron_affinity_ev": 1.524}